**Vibrations, computed (gas phase, harmonic)**

CC(=O)OCOC(F)(F)F, C4H5F3O3

Frequencies (harmonic, cm-1): 27, 52, 60, 90, 129, 202, 330, 343, 434, 465, 529, 594, 616, 639, 660, 710, 844, 866, 1010, 1071, 1079, 1107, 1172, 1207, 1240, 1276, 1325, 1360, 1411, 1460, 1480, 1487, 1519, 1831, 3068, 3122, 3144, 3187, 3199
Zero-point energy: 2.749 eV
Entropy at 298.15 K (vibrations below 60 cm^-1 counted as 60): 420.3 J/(mol K)
Rotational constants (GHz): 2.918, 0.707, 0.683

CC(=O)OC[SiH3], C3H8O2Si

Frequencies (harmonic, cm-1): 49, 61, 122, 137, 197, 272, 399, 514, 600, 608, 648, 776, 865, 916, 940, 960, 969, 1000, 1074, 1075, 1248, 1264, 1325, 1411, 1481, 1482, 1488, 1806, 2260, 2269, 2272, 3049, 3067, 3097, 3142, 3181
Zero-point energy: 2.853 eV
Entropy at 298.15 K (vibrations below 60 cm^-1 counted as 60): 377.4 J/(mol K)
Rotational constants (GHz): 7.733, 1.317, 1.156

CC(=O)OCc1ccc(C#N)cc1, C10H9NO2

Frequencies (harmonic, cm-1): 24, 45, 61, 86, 104, 143, 200, 240, 298, 363, 408, 415, 438, 518, 548, 571, 607, 656, 660, 706, 763, 831, 852, 858, 878, 978, 988, 996, 1025, 1042, 1065, 1073, 1132, 1200, 1220, 1244, 1267, 1291, 1324, 1356, 1399, 1419, 1446, 1481, 1488, 1498, 1549, 1615, 1662, 1799, 2281, 3067, 3091, 3144, 3151, 3184, 3185, 3203, 3211, 3217
Zero-point energy: 4.622 eV
Entropy at 298.15 K (vibrations below 60 cm^-1 counted as 60): 461.3 J/(mol K)
Rotational constants (GHz): 2.017, 0.378, 0.361

CC(=O)OCc1ccc(F)cc1, C9H9FO2

Frequencies (harmonic, cm-1): 29, 49, 65, 88, 132, 218, 250, 343, 365, 421, 425, 456, 491, 563, 610, 645, 661, 726, 783, 832, 842, 859, 873, 963, 983, 985, 1022, 1036, 1061, 1073, 1117, 1178, 1244, 1265, 1270, 1293, 1322, 1350, 1398, 1419, 1452, 1481, 1488, 1498, 1555, 1645, 1659, 1796, 3066, 3090, 3142, 3150, 3182, 3182, 3202, 3216, 3219
Zero-point energy: 4.447 eV
Entropy at 298.15 K (vibrations below 60 cm^-1 counted as 60): 439.9 J/(mol K)
Rotational constants (GHz): 2.168, 0.468, 0.442

COC(=O)COC(C)=O, C5H8O4

Frequencies (harmonic, cm-1): 39, 55, 86, 105, 146, 162, 235, 303, 333, 370, 487, 578, 602, 663, 732, 860, 916, 1002, 1036, 1061, 1073, 1135, 1186, 1219, 1245, 1283, 1310, 1408, 1422, 1471, 1481, 1482, 1488, 1498, 1509, 1811, 1826, 3068, 3069, 3092, 3144, 3152, 3153, 3184, 3185
Zero-point energy: 3.637 eV
Entropy at 298.15 K (vibrations below 60 cm^-1 counted as 60): 416.8 J/(mol K)
Rotational constants (GHz): 4.161, 0.884, 0.861

COc1ccc(COC(C)=O)cc1, C10H12O3

Frequencies (harmonic, cm-1): 29, 43, 56, 84, 91, 139, 197, 227, 266, 288, 345, 379, 424, 432, 482, 526, 570, 610, 646, 662, 728, 775, 828, 835, 855, 865, 961, 979, 981, 1021, 1033, 1058, 1072, 1083, 1131, 1183, 1197, 1213, 1248, 1271, 1284, 1304, 1337, 1362, 1397, 1419, 1458, 1480, 1481, 1488, 1497, 1506, 1518, 1558, 1631, 1665, 1794, 3024, 3066, 3089, 3092, 3142, 3149, 3160, 3176, 3181, 3197, 3208, 3222
Zero-point energy: 5.560 eV
Entropy at 298.15 K (vibrations below 60 cm^-1 counted as 60): 473.5 J/(mol K)
Rotational constants (GHz): 1.846, 0.377, 0.351